**Tautomeric equilibria, calculated (isolated molecules, 298.15 K, from a machine-learned potential, ±1.7 kJ/mol)**

| tautomer A | tautomer B | ΔH (A to B) (kJ/mol) | ΔG (A to B) (kJ/mol) |
| --- | --- | --- | --- |
| CN(C)C1=C(O)OC1 | CN(C)C1COC1=O | -138 | -132 |
| OC1=CC(F)CCC1O | O=C1CCC(F)CC1O | -45 | -45 |
| OC1=CCC(F)CC1O | O=C1CCC(F)CC1O | -47 | -48 |
| O=C1CC(F)CCC1O | O=C1CCC(F)CC1O | -1 | -1 |
| OC1=C(O)CC(F)CC1 | O=C1CCC(F)CC1O | -39 | -37 |
| O=c1cc([N+](=O)[O-])o[nH]1 | O=[N+]([O-])c1cc(O)no1 | -24 | -24 |
| NC1CCC(=C(O)O)C1 | NC1CCC(C(=O)O)C1 | -105 | -102 |
| CN(C)C(O)=CC#N | CN(C)C(=O)CC#N | -52 | -54 |
| S=c1[nH]cco1 | Sc1ncco1 | 8 | 6 |